Bond dissociation enthalpies, computed (isolated molecules, 298.15 K, some bonds left out, ±2 kJ/mol)

**C=CCSC=CO**

| bond | radicals formed | bond dissociation enthalpy (kJ/mol) |
| --- | --- | --- |
| C-S | [CH2]C=C + OC=C[S] | 194.7 |
| O-H | C=CCSC=C[O] + [H] | 331.6 |
| C-H | C=C[CH]SC=CO + [H] | 348.5 |
| C-S | C=CC[S] + [CH]=CO | 381.9 |
| C-C | [CH]=C + [CH2]SC=CO | 399.4 |
| C-H | C=CCS[C]=CO + [H] | 445.0 |
| C-H | C=[C]CSC=CO + [H] | 456.5 |
| C-H | [CH]=CCSC=CO + [H] | 466.9 |
| C-H | C=CCSC=[C]O + [H] | 466.9 |
| C-O | [CH]=CSCC=C + [OH] | 471.4 |

**C=CCSC=CP(C)C**

| bond | radicals formed | bond dissociation enthalpy (kJ/mol) |
| --- | --- | --- |
| C-S | [CH2]C=C + CP(C)C=C[S] | 220.9 |
| C-P | C=CCSC=C[P]C + [CH3] | 292.7 |
| C-H | C=C[CH]SC=CP(C)C + [H] | 344.5 |
| C-P | [CH]=CSCC=C + C[P]C | 358.5 |
| C-S | C=CC[S] + [CH]=CP(C)C | 362.1 |
| C-C | [CH]=C + [CH2]SC=CP(C)C | 393.7 |
| C-H | [CH2]P(C)C=CSCC=C + [H] | 411.7 |
| C-H | C=CCSC=[C]P(C)C + [H] | 428.1 |
| C-H | C=CCS[C]=CP(C)C + [H] | 434.1 |
| C-H | C=[C]CSC=CP(C)C + [H] | 450.2 |
| C-H | [CH]=CCSC=CP(C)C + [H] | 468.3 |

**C=CCSC=CS**

| bond | radicals formed | bond dissociation enthalpy (kJ/mol) |
| --- | --- | --- |
| C-S | [CH2]C=C + [S]C=CS | 197.8 |
| S-H | C=CCSC=C[S] + [H] | 318.8 |
| C-H | C=C[CH]SC=CS + [H] | 344.3 |
| C-S | [CH]=CSCC=C + [SH] | 367.2 |
| C-S | C=CC[S] + [CH]=CS | 368.1 |
| C-C | [CH]=C + [CH2]SC=CS | 393.1 |
| C-H | C=CCS[C]=CS + [H] | 436.1 |
| C-H | C=CCSC=[C]S + [H] | 439.1 |
| C-H | C=[C]CSC=CS + [H] | 447.4 |
| C-H | [CH]=CCSC=CS + [H] | 466.2 |

**C=CCSC=CS(C)=O**

| bond | radicals formed | bond dissociation enthalpy (kJ/mol) |
| --- | --- | --- |
| C-S | C=CCSC=C[S]=O + [CH3] | 208.4 |
| C-S | [CH2]C=C + CS(=O)C=C[S] | 233.8 |
| C-S | [CH]=CSCC=C + C[S]=O | 275.1 |
| C-H | C=C[CH]SC=CS(C)=O + [H] | 349.7 |
| C-S | C=CC[S] + [CH]=CS(C)=O | 366.1 |
| C-C | [CH]=C + [CH2]SC=CS(C)=O | 396.2 |
| C-H | [CH2]S(=O)C=CSCC=C + [H] | 428.5 |
| C-H | C=CCS[C]=CS(C)=O + [H] | 435.1 |
| C-H | C=CCSC=[C]S(C)=O + [H] | 456.6 |
| C-H | C=[C]CSC=CS(C)=O + [H] | 458.9 |
| C-H | [CH]=CCSC=CS(C)=O + [H] | 467.5 |

**C=CCSC=C[N+](=O)[O-]**

| bond | radicals formed | bond dissociation enthalpy (kJ/mol) |
| --- | --- | --- |
| C-S | [CH2]C=C + O=[N+]([O-])C=C[S] | 238.2 |
| C-N | [CH]=CSCC=C + O=[N+][O-] | 306.0 |
| C-H | C=C[CH]SC=C[N+](=O)[O-] + [H] | 352.8 |
| C-S | C=CC[S] + [CH]=C[N+](=O)[O-] | 382.4 |
| C-C | [CH]=C + [CH2]SC=C[N+](=O)[O-] | 399.2 |
| C-H | C=CCS[C]=C[N+](=O)[O-] + [H] | 445.9 |
| C-H | C=[C]CSC=C[N+](=O)[O-] + [H] | 452.4 |
| C-H | [CH]=CCSC=C[N+](=O)[O-] + [H] | 466.2 |
| C-H | C=CCSC=[C][N+](=O)[O-] + [H] | 488.4 |

**C=CCSC=C[SiH3]**

| bond | radicals formed | bond dissociation enthalpy (kJ/mol) |
| --- | --- | --- |
| C-S | [CH2]C=C + [SiH3]C=C[S] | 231.8 |
| C-H | C=C[CH]SC=C[SiH3] + [H] | 344.6 |
| C-S | C=CC[S] + [CH]=C[SiH3] | 357.1 |
| Si-H | C=CCSC=C[SiH2] + [H] | 375.4 |
| C-C | [CH]=C + [CH2]SC=C[SiH3] | 393.6 |
| C-Si | [CH]=CSCC=C + [SiH3] | 412.7 |
| C-H | C=CCS[C]=C[SiH3] + [H] | 427.3 |
| C-H | C=CCSC=[C][SiH3] + [H] | 434.5 |
| C-H | C=[C]CSC=C[SiH3] + [H] | 450.3 |
| C-H | [CH]=CCSC=C[SiH3] + [H] | 466.2 |

**C=CSC(C#N)C=C**

| bond | radicals formed | bond dissociation enthalpy (kJ/mol) |
| --- | --- | --- |
| C-S | C=C[S] + C=C[CH]C#N | 194.9 |
| C-H | C=CS[C](C#N)C=C + [H] | 318.9 |
| C-C | C=CS[CH]C#N + [CH]=C | 355.6 |
| C-S | [CH]=C + C=CC([S])C#N | 366.1 |
| C-C | C=C[CH]SC=C + [C]#N | 414.4 |
| C-H | C=[C]SC(C#N)C=C + [H] | 440.2 |
| C-H | C=[C]C(C#N)SC=C + [H] | 460.5 |
| C-H | [CH]=CSC(C#N)C=C + [H] | 465.2 |
| C-H | [CH]=CC(C#N)SC=C + [H] | 470.3 |

**C=CSC(C=C)C(=O)O**

| bond | radicals formed | bond dissociation enthalpy (kJ/mol) |
| --- | --- | --- |
| C-S | C=C[S] + C=C[CH]C(=O)O | 196.9 |
| C-C | C=C[CH]SC=C + O=[C]O | 299.3 |
| C-H | C=CS[C](C=C)C(=O)O + [H] | 326.5 |
| C-C | C=CS[CH]C(=O)O + [CH]=C | 356.0 |
| C-S | [CH]=C + C=CC([S])C(=O)O | 361.8 |
| C-H | C=[C]SC(C=C)C(=O)O + [H] | 436.2 |
| C-O | C=CSC([C]=O)C=C + [OH] | 454.8 |
| C-H | C=[C]C(SC=C)C(=O)O + [H] | 457.4 |
| C-H | [CH]=CSC(C=C)C(=O)O + [H] | 464.8 |
| C-H | [CH]=CC(SC=C)C(=O)O + [H] | 466.3 |